**Computed molecules in contact (isolated molecules, best geometry found, against the relaxed molecules far apart, ±0.4 kJ/mol)**

pair	binding energy (kJ/mol)	closest contact
O=CC(=O)[SiH3] with S	12.5	O···H 2.81 Å
FC1=CCCC1 with CO	16.4	F···H 2.13 Å
C#C[N+](=O)[O-] with CCO	22.6	H···O 2.02 Å
OB(O)CBr with OC=O	28.5	O···H 1.85 Å
C[P@@H]CC(=O)O with c1ccoc1	28.5	H···O 1.87 Å
O[C@@H](S)CCl with C1CO1	32.2	H···O 1.82 Å
CO with NO	35.2	H···H 1.93 Å
NC(=O)C(Cl)Cl with NC=O	61.9	H···O 1.82 Å